# Conformers, computed (gas phase, atoms numbered as in the SMILES, hydrogens last, from a machine-learned potential, ±0.4 kJ/mol)

## C#C/C=C\C=C/c1ccco1

conformer: shape | ΔE (kJ/mol)
- 1: C3-C4-C5-C6 -180°; C5-C6-C7-C8 180° | 0.00
- 2: C3-C4-C5-C6 173°; C5-C6-C7-C8 -24° | 4.98
- 3: C3-C4-C5-C6 49°; C5-C6-C7-C8 -166° | 23.94

## C#C/C=C\C=C\c1ccco1

- 1: C3-C4-C5-C6 180°; C5-C6-C7-C8 180° | 0.00
- 2: C3-C4-C5-C6 -180°; C5-C6-C7-C8 0° | 4.10
- 3: C3-C4-C5-C6 2°; C5-C6-C7-C8 180° | 13.23
- 4: C3-C4-C5-C6 2°; C5-C6-C7-C8 -1° | 19.23

## Fc1ccc(BCc2ccccc2)cc1

- 1: C4-C5-B6-C7 -170°; C5-B6-C7-C8 99°; B6-C7-C8-C9 -86° | 0.00
- 2: C4-C5-B6-C7 174°; C5-B6-C7-C8 -103°; B6-C7-C8-C9 81° | 0.13
- 3: C4-C5-B6-C7 173°; C5-B6-C7-C8 -97°; B6-C7-C8-C9 -83° | 0.17
- 4: C4-C5-B6-C7 -1°; C5-B6-C7-C8 1°; B6-C7-C8-C9 -88° | 1.18
- 5: C4-C5-B6-C7 180°; C5-B6-C7-C8 180°; B6-C7-C8-C9 -89° | 4.77